**Electron affinities of radicals, computed (isolated molecules, 298.15 K, ±2 kJ/mol)**

| radical | anion | electron affinity (kJ/mol) |
| --- | --- | --- |
| [O]C(=O)CC#CCc1ccccc1 | O=C([O-])CC#CCc1ccccc1 | 367.9 |
| O=C(O)[CH]C#CCc1ccccc1 | O=C(O)[CH-]C#CCc1ccccc1 | 199.5 |
| [NH]c1nc2ccc(F)cc2[nH]1 | [NH-]c1nc2ccc(F)cc2[nH]1 | 200.7 |
| NC1=Nc2ccc(F)cc2[N]1 | Nc1nc2ccc(F)cc2[n-]1 | 264.5 |
| [O]C(=O)c1oc(F)cc1C=O | O=Cc1cc(F)oc1C(=O)[O-] | 420.2 |